**Heats of reaction, calculated (isolated molecules, 298.15 K, ±2 kJ/mol)**

reaction: type | reaction enthalpy (kJ/mol) | ΔG (kJ/mol)
C=CCCCF + water, O ⇌ CC(O)CCCF: addition of water to the C=C bond | -51 | -5
C=CCCCF + methane, C ⇌ ethylene, C=C + CCCCF: exchange of groups with methane | 22 | 18
C=CCCCOC + hydrogen chloride, Cl ⇌ COCCCCCCl: addition of hydrogen chloride to the C=C bond | -61 | -17
C=CCCCOC + bromine, BrBr ⇌ COCCCC(Br)CBr: addition of bromine to the C=C bond | -126 | -76
C=CCCCOC(C)=O + hydrogen bromide, Br ⇌ CC(=O)OCCCC(C)Br: addition of hydrogen bromide to the C=C bond | -83 | -35
C=CCCCOC(C)=O + chlorine, ClCl ⇌ C=CC(Cl)CCOC(C)=O + hydrogen chloride, Cl: chlorination of a saturated carbon | -128 | -124
C=CCCC[N+](=O)[O-] + hydrogen chloride, Cl ⇌ CC(Cl)CCC[N+](=O)[O-]: addition of hydrogen chloride to the C=C bond | -71 | -26
C=CCCC[N+](=O)[O-] + hydrogen bromide, Br ⇌ CC(Br)CCC[N+](=O)[O-]: addition of hydrogen bromide to the C=C bond | -84 | -37
C=CCCOC + hydrogen bromide, Br ⇌ COCCC(C)Br: addition of hydrogen bromide to the C=C bond | -87 | -40
C=CCCOC + hydrogen chloride, Cl ⇌ COCCC(C)Cl: addition of hydrogen chloride to the C=C bond | -79 | -33
C=CCCSC + hydrogen bromide, Br ⇌ CSCCCCBr: addition of hydrogen bromide to the C=C bond | -74 | -25
C=CCCSC + hydrogen chloride, Cl ⇌ CSCCCCCl: addition of hydrogen chloride to the C=C bond | -64 | -17
C=CCC[SiH3] + water, O ⇌ CC(O)CC[SiH3]: addition of water to the C=C bond | -53 | -6
C=CCC[SiH3] + bromine, BrBr ⇌ [SiH3]CCC(Br)CBr: addition of bromine to the C=C bond | -127 | -78
CC#CCC + methane, C ⇌ ethylacetylene, C#CCC + ethane, CC: exchange of groups with methane | 27 | 28
CC#CCC + methane, C ⇌ ethane, CC + CC#CC: exchange of groups with methane | 9 | 10
CC#CCCC + chlorine, ClCl ⇌ CC#CC(Cl)CC + hydrogen chloride, Cl: chlorination of a saturated carbon | -118 | -116
CC#CCCC + methane, C ⇌ C#CCCC + ethane, CC: exchange of groups with methane | 27 | 29
CC#CCCCN + chlorine, ClCl ⇌ CC#CCCC(N)Cl + hydrogen chloride, Cl: chlorination of a saturated carbon | -153 | -150
CC#CCCCN + methane, C ⇌ CC#CCC + ethylamine, CCN: exchange of groups with methane | 13 | 4
CC#CCCCl + methane, C ⇌ CC#CCC + chloromethane, CCl: exchange of groups with methane | 18 | 14
CC#CCCCl + water, O ⇌ CC#CCCO + hydrogen chloride, Cl: exchange of chlorine for hydroxyl | 21 | 24
CC#CCCN + hydrogen, [H][H] ⇌ CC=CCCN: hydrogenation of the C#C bond to C=C | -159 | -119
CC#CCCN + chlorine, ClCl ⇌ CC#CC(Cl)CN + hydrogen chloride, Cl: chlorination of a saturated carbon | -120 | -118